Calculated isomers of C5H9ClN2O2 (gas phase, 298.15 K, ±0.5 kcal/mol):

{"isomer": "NC(=O)CC(=O)NCCCl", "enthalpy_above_the_lowest_of_these_kcal_per_mol": 0.0}
{"isomer": "CC(=O)[C@H](N)C(=O)NCCl", "enthalpy_above_the_lowest_of_these_kcal_per_mol": 15.8}
{"isomer": "N[C@H](C(=O)NCCl)[C@@H]1CO1", "enthalpy_above_the_lowest_of_these_kcal_per_mol": 45.5}
{"isomer": "CN(C)CC(=O)O/N=C\\Cl", "enthalpy_above_the_lowest_of_these_kcal_per_mol": 78.1}
{"isomer": "O=[N+]([O-])[C@H]1CCC[C@@H](Cl)N1", "enthalpy_above_the_lowest_of_these_kcal_per_mol": 79.7}
{"isomer": "O=[N+]([O-])C1CCN(Cl)CC1", "enthalpy_above_the_lowest_of_these_kcal_per_mol": 108.1}